# Bond dissociation enthalpies (calculated, gas phase, 298.15 K, machine-learned potential, ±0.4 kcal/mol)

## C=CCN=CCC

bond,radicals formed,bond dissociation enthalpy (kcal/mol)
C-C,[CH]=C + [CH2]N=CCC,89.0
C-N,[CH2]C=C + CCC=[N],60.1
C-C,[CH]=NCC=C + [CH2]C,90.0
C-C,[CH2]C=NCC=C + [CH3],79.1
C-H,[CH]=CCN=CCC + [H],111.2
C-H,C=[C]CN=CCC + [H],108.7
C-H,C=C[CH]N=CCC + [H],77.3
C-H,C=CCN=[C]CC + [H],96.8
C-H,C=CCN=C[CH]C + [H],87.3
C-H,[CH2]CC=NCC=C + [H],101.7

## CC(Cl)CC1CC1

bond,radicals formed,bond dissociation enthalpy (kcal/mol)
C-C,[CH3] + Cl[CH]CC1CC1,89.1
C-Cl,C[CH]CC1CC1 + [Cl],85.8
C-C,C[CH]Cl + [CH2]C1CC1,85.6
C-C,[CH2]C(C)Cl + [CH]1CC1,98.6
C-H,[CH2]C(Cl)CC1CC1 + [H],101.6
C-H,C[C](Cl)CC1CC1 + [H],96.6
C-H,CC(Cl)[CH]C1CC1 + [H],95.9
C-H,CC(Cl)C[C]1CC1 + [H],106.4
C-H,CC(Cl)CC1[CH]C1 + [H],108.8